# Calculated bond dissociation enthalpies (isolated molecules, 298.15 K, ±1.9 kJ/mol)

## FC(F)C1CCNCC1

bond: radicals formed | bond dissociation enthalpy (kJ/mol)
C-F: fluorine atom ([F]) + F[CH]C1CCNCC1 | 510
C-C: F[CH]F + [CH]1CCNCC1 | 400
C-H: F[C](F)C1CCNCC1 + hydrogen atom ([H]) | 425
C-H: FC(F)[C]1CCNCC1 + hydrogen atom ([H]) | 415
C-H: FC(F)C1[CH]CNCC1 + hydrogen atom ([H]) | 422
C-H: FC(F)C1C[CH]NCC1 + hydrogen atom ([H]) | 385
N-H: FC(F)C1CC[N]CC1 + hydrogen atom ([H]) | 401

## CC(CO)CO

C-C: methyl radical ([CH3]) + OC[CH]CO | 379
C-C: C[CH]CO + [CH2]O | 364
C-O: [CH2]C(C)CO + hydroxyl radical ([OH]) | 400
C-H: [CH2]C(CO)CO + hydrogen atom ([H]) | 426
C-H: C[C](CO)CO + hydrogen atom ([H]) | 412
C-H: CC([CH]O)CO + hydrogen atom ([H]) | 392
O-H: CC(C[O])CO + hydrogen atom ([H]) | 443

## O=C1CCC1C1CO1

C-C: O=C1[CH]CC1 + [CH]1CO1 | 377
C-H: O=C1[CH]CC1C1CO1 + hydrogen atom ([H]) | 391
C-H: O=C1C[CH]C1C1CO1 + hydrogen atom ([H]) | 425
C-H: O=C1CC[C]1C1CO1 + hydrogen atom ([H]) | 376
C-H: O=C1CCC1[C]1CO1 + hydrogen atom ([H]) | 425
C-H: O=C1CCC1C1[CH]O1 + hydrogen atom ([H]) | 436